Reaction thermochemistry, calculated (gas phase, 298.15 K, ±0.03 eV)

reaction	type	ΔH (eV)	ΔG (eV)	log10 K
C#CCC1C=CCCC1S(C)=O + hydrogen ([H][H]) -> C=CCC1C=CCCC1S(C)=O	hydrogenation of the C#C bond to C=C	-1.719	-1.337	22.6
C#CCC1C=CCCC1S(C)=O + chlorine (ClCl) -> C#CCC1C=CC(Cl)CC1S(C)=O + hydrogen chloride (Cl)	chlorination of a saturated carbon	-1.303	-1.263	21.3
C#CCC1C=CCCC1S(C)=O + hydrogen chloride (Cl) -> C#CCC1C(Cl)CCCC1S(C)=O	addition of hydrogen chloride to the C=C bond	-0.602	-0.100	1.7
C#CCC1C=CCCC1S(C)=O + bromine (BrBr) -> C#CCC1C(Br)C(Br)CCC1S(C)=O	addition of bromine to the C=C bond	-1.257	-0.714	12.1
C#CCC1C=CCCC1S(C)=O + methane (C) -> propyne (C#CC) + CC1C=CCCC1S(C)=O	exchange of groups with methane	0.133	0.072	-1.2
C#CCC1C=CCCC1S(C)=O + water (O) -> C#CCC1C(O)CCCC1S(C)=O	addition of water to the C=C bond	-0.499	0.047	-0.8
C#CCC1C=CCCC1S(C)=O + water (O) -> C#CCC1CC(O)CCC1S(C)=O	addition of water to the C=C bond	-0.421	0.084	-1.4
C#CCC1C=CCCC1S(C)=O + hydrogen bromide (Br) -> C#CCC1CC(Br)CCC1S(C)=O	addition of hydrogen bromide to the C=C bond	-0.741	-0.241	4.1
C#CCC1C=CCCC1c1ccc(N)cc1 + hydrogen ([H][H]) -> C=CCC1C=CCCC1c1ccc(N)cc1	hydrogenation of the C#C bond to C=C	-1.723	-1.337	22.6
C#CCC1C=CCCC1c1ccc(N)cc1 + hydrogen bromide (Br) -> C#CCC1C(Br)CCCC1c1ccc(N)cc1	addition of hydrogen bromide to the C=C bond	-0.800	-0.301	5.1
C#CCC1C=CCCC1c1ccc(N)cc1 + nitric acid (O[N+](=O)[O-]) -> C#CCC1C=CCCC1c1ccc(N)c([N+](=O)[O-])c1 + water (O)	nitration of the aromatic ring with nitric acid	-1.424	-1.338	22.6
C#CCC1C=CCCC1c1ccc(N)cc1 + methane (C) -> acetylene (C#C) + CCC1C=CCCC1c1ccc(N)cc1	exchange of groups with methane	0.364	0.359	-6.1
C#CCC1C=CCCC1c1ccc(N)cc1 + hydrogen ([H][H]) -> C#CCC1CCCCC1c1ccc(N)cc1	hydrogenation of the C=C bond	-1.248	-0.853	14.4
C#CCC1C=CCCC1c1ccc(N)cc1 + chlorine (ClCl) -> C#CCC1C=CCCC1c1ccc(N)cc1Cl + hydrogen chloride (Cl)	chlorination of the aromatic ring	-1.279	-1.248	21.1
C#CCC1C=CCCC1c1ccc(N)cc1 + hydrogen chloride (Cl) -> C#CCC1C(Cl)CCCC1c1ccc(N)cc1	addition of hydrogen chloride to the C=C bond	-0.740	-0.250	4.2
C#CCC1C=CCCC1c1ccc(N)cc1 + water (O) -> C#CCC1CC(O)CCC1c1ccc(N)cc1	addition of water to the C=C bond	-0.477	0.021	-0.4